# Calculated conformers (gas phase, atoms numbered as in the SMILES, hydrogens last, ±0.004 eV)

## C1C[C@@H]2CCC(O[C@@H]3CCNC3)CC[C@H]2C1

conformer  shape                                 energy above the lowest (eV)
1          C5-C6-O7-C8 84°; C6-O7-C8-C9 -165°    0.000
2          C5-C6-O7-C8 153°; C6-O7-C8-C9 -79°    0.012
3          C5-C6-O7-C8 -111°; C6-O7-C8-C9 -176°  0.023
4          C5-C6-O7-C8 67°; C6-O7-C8-C9 -106°    0.044
5          C5-C6-O7-C8 -166°; C6-O7-C8-C9 -98°   0.058

## C1C[C@@H]2CCC(O[C@H]3CCNC3)CC[C@H]2C1

conformer  shape                               energy above the lowest (eV)
1          C5-C6-O7-C8 -157°; C6-O7-C8-C9 79°  0.000
2          C5-C6-O7-C8 161°; C6-O7-C8-C9 165°  0.001
3          C5-C6-O7-C8 -84°; C6-O7-C8-C9 167°  0.011
4          C5-C6-O7-C8 153°; C6-O7-C8-C9 166°  0.016
5          C5-C6-O7-C8 80°; C6-O7-C8-C9 81°    0.054

## CO[C@@H]1C[C@H]1S

conformer  shape                                energy above the lowest (eV)
1          C1-O2-C3-C4 153°; C4-C5-S6-H14 -68°  0.000
2          C1-O2-C3-C4 153°; C4-C5-S6-H14 144°  0.003
3          C1-O2-C3-C4 -83°; C4-C5-S6-H14 144°  0.020
4          C1-O2-C3-C4 -83°; C4-C5-S6-H14 -69°  0.026
5          C1-O2-C3-C4 153°; C4-C5-S6-H14 33°   0.098

## C=C[C@@H](CC(C)=O)OC(=O)CBr

conformer  shape                                                                                      energy above the lowest (eV)
1          C1-C2-C3-C4 129°; C2-C3-C4-C5 -174°; C3-C4-C5-C6 -157°; C2-C3-O8-C9 91°; C3-O8-C9-O10 -3°  0.000
2          C1-C2-C3-C4 116°; C2-C3-C4-C5 175°; C3-C4-C5-C6 87°; C2-C3-O8-C9 149°; C3-O8-C9-O10 -8°    0.019
3          C1-C2-C3-C4 128°; C2-C3-C4-C5 -176°; C3-C4-C5-C6 -166°; C2-C3-O8-C9 90°; C3-O8-C9-O10 -5°  0.023
4          C1-C2-C3-C4 118°; C2-C3-C4-C5 -68°; C3-C4-C5-C6 120°; C2-C3-O8-C9 80°; C3-O8-C9-O10 7°     0.041
5          C1-C2-C3-C4 108°; C2-C3-C4-C5 -74°; C3-C4-C5-C6 165°; C2-C3-O8-C9 160°; C3-O8-C9-O10 3°    0.047

## C=C/C=C(/C=O)C(=O)B(O)O

conformer  shape                                                                                                                                                            energy above the lowest (eV)
1          C1-C2-C3-C4 -179°; C3-C4-C5-O6 -171°; C3-C4-C7-O8 -28°; C4-C7-B9-O10 -164°; C7-B9-O10-H17 -4°; hydrogen bond O10-H···O8 2.16 Å; hydrogen bond O11-H···O6 1.75 Å  0.000
2          C1-C2-C3-C4 -179°; C3-C4-C5-O6 172°; C3-C4-C7-O8 -42°; C4-C7-B9-O10 -27°; C7-B9-O10-H17 -177°                                                                    0.061
3          C1-C2-C3-C4 -180°; C3-C4-C5-O6 179°; C3-C4-C7-O8 4°; C4-C7-B9-O10 -100°; C7-B9-O10-H17 -177°                                                                     0.224

## C=C/C=C(\C=O)C(=O)B(O)O

conformer  shape                                                                                                                      energy above the lowest (eV)
1          C1-C2-C3-C4 -180°; C3-C4-C5-O6 3°; C3-C4-C7-O8 177°; C4-C7-B9-O10 180°; C7-B9-O10-H17 0°; hydrogen bond O10-H···O8 2.11 Å  0.000
2          C1-C2-C3-C4 -179°; C3-C4-C5-O6 2°; C3-C4-C7-O8 18°; C4-C7-B9-O10 2°; C7-B9-O10-H17 177°; hydrogen bond O11-H···O8 2.14 Å   0.098
3          C1-C2-C3-C4 180°; C3-C4-C5-O6 -165°; C3-C4-C7-O8 32°; C4-C7-B9-O10 -156°; C7-B9-O10-H17 -1°                                0.106